**Bond lengths and angles, calculated (gas phase, atoms numbered as in the SMILES, hydrogens last)**

**CN[C@@H]1CCC[C@H]([C@@H](OC(N)=O)c2cc[nH]n2)SCN1**

bond: length (Å)
- C1-N2: 1.456
- N2-C3: 1.461
- C3-C4: 1.536
- C4-C5: 1.526
- C5-C6: 1.523
- C6-C7: 1.529
- C7-C8: 1.533
- C8-O9: 1.438
- O9-C10: 1.347
- C10-N11: 1.361
- C10=O12: 1.209
- C8-C13: 1.492
- C13:C14: 1.411
- C14:C15: 1.375
- C15:N16: 1.352
- N16:N17: 1.342
- C7-S18: 1.820
- S18-C19: 1.837
- C19-N20: 1.432
- N20-C3: 1.451
- N17:C13: 1.331

angle: value (degrees)
- C1-N2-C3: 113.6
- N2-C3-C4: 108.3
- N2-C3-N20: 107.0
- C4-C3-N20: 115.3
- C3-C4-C5: 117.9
- C4-C5-C6: 117.1
- C5-C6-C7: 115.9
- C6-C7-C8: 109.9
- C6-C7-S18: 113.4
- C8-C7-S18: 111.5
- C7-C8-O9: 110.6
- C7-C8-C13: 114.7
- O9-C8-C13: 106.4
- C8-O9-C10: 115.3

**CN[C@@H]1CCC[C@](C)(OC)C1**

bond: length (Å)
- C1-N2: 1.449
- N2-C3: 1.458
- C3-C4: 1.535
- C4-C5: 1.523
- C5-C6: 1.523
- C6-C7: 1.530
- C7-C8: 1.522
- C7-O9: 1.438
- O9-C10: 1.411
- C7-C11: 1.531
- C11-C3: 1.530

angle: value (degrees)
- C1-N2-C3: 114.9
- N2-C3-C4: 115.8
- N2-C3-C11: 109.7
- C4-C3-C11: 109.7
- C3-C4-C5: 111.9
- C4-C5-C6: 110.0
- C5-C6-C7: 111.8
- C6-C7-C8: 110.8
- C6-C7-O9: 110.6
- C6-C7-C11: 110.0
- C8-C7-O9: 110.7
- C8-C7-C11: 109.6
- O9-C7-C11: 105.0
- C7-O9-C10: 116.7